One bond to hydrogen stretched or pressed, calculated positions (Å) and forces (eV/Å, ±0.009). Atoms in the order of the SMILES, hydrogens last

molecule                bond    relaxed length (Å)  length (Å)  force on H, away from its neighbour (eV/Å)  energy above the relaxed shape (eV)
C[Si](C)(C)C/N=C\C1CC1  C7–H22  1.09                1.00        3.70                                        0.15

C[Si](C)(C)C/N=C\C1CC1

{"atoms": ["C", "Si", "C", "C", "C", "N", "C", "C", "C", "C", "H", "H", "H", "H", "H", "H", "H", "H", "H", "H", "H", "H", "H", "H", "H", "H", "H"],
 "positions": [[2.85, 0.59, -1.43], [1.11, 0.98, -0.89], [0.51, 2.55, -1.7], [1.03, 1.14, 0.97], [0.0, -0.45, -1.44], [-1.38, -0.18, -1.08], [-1.88, -0.67, -0.01], [-1.26, -1.55, 1.0], [-2.16, -2.54, 1.69], [-1.68, -1.34, 2.43], [3.53, 1.41, -1.18], [3.23, -0.31, -0.94], [2.91, 0.43, -2.51], [-0.54, 2.74, -1.44], [1.1, 3.41, -1.38], [0.57, 2.48, -2.78], [1.62, 2.0, 1.3], [0.0, 1.29, 1.3], [1.42, 0.25, 1.46], [0.05, -0.52, -2.53], [0.39, -1.4, -1.04], [-2.83, -0.42, 0.18], [-0.24, -1.85, 0.84], [-1.74, -3.5, 1.94], [-3.2, -2.56, 1.38], [-0.92, -1.47, 3.19], [-2.39, -0.54, 2.62]],
 "forces": [[0.02, 0.0, 0.03], [-0.02, -0.02, -0.01], [0.0, 0.0, 0.0], [0.02, 0.03, 0.0], [-0.01, 0.02, -0.03], [0.14, 0.02, -0.12], [3.3, -0.92, -0.56], [0.1, -0.02, -0.03], [-0.03, 0.01, -0.01], [0.04, -0.02, -0.02], [-0.01, 0.0, 0.0], [-0.01, 0.01, -0.01], [0.0, 0.0, -0.03], [0.0, 0.0, 0.0], [0.0, 0.01, 0.0], [0.0, 0.0, 0.0], [-0.01, -0.01, 0.0], [-0.01, 0.0, 0.0], [0.0, -0.01, 0.0], [0.0, 0.0, 0.02], [0.0, -0.01, 0.0], [-3.51, 0.92, 0.7], [-0.01, -0.01, 0.02], [0.0, -0.01, 0.01], [0.01, -0.01, 0.0], [-0.01, 0.01, 0.0], [-0.02, 0.01, 0.01]]}